## Computed enthalpies of isomers of C8H15Br (isolated molecules, 298.15 K, ±0.018 eV)

| isomer | ΔH relative to the lowest isomer listed (eV) |
| --- | --- |
| CC[C@@H]1CCCC[C@@H]1Br | 0.000 |
| CC(C)(C)C/C=C/CBr | 0.773 |